## Bond strengths of CCC(O)CCN (computed, isolated molecules, 298.15 K, machine-learned potential, ±1.8 kJ/mol)

bond	radicals formed	bond dissociation enthalpy (kJ/mol)
C-C	methyl radical ([CH3]) + [CH2]C(O)CCN	379
C-C	ethyl radical ([CH2]C) + NCC[CH]O	353
C-O	CC[CH]CCN + hydroxyl radical ([OH])	413
C-C	CC[CH]O + [CH2]CN	377
C-C	[CH2]C(O)CC + [CH2]N	359
C-N	[CH2]CC(O)CC + amino radical ([NH2])	368
C-H	[CH2]CC(O)CCN + hydrogen atom ([H])	425
C-H	C[CH]C(O)CCN + hydrogen atom ([H])	420
C-H	CC[C](O)CCN + hydrogen atom ([H])	387
O-H	CCC([O])CCN + hydrogen atom ([H])	454
C-H	CCC(O)[CH]CN + hydrogen atom ([H])	423
C-H	CCC(O)C[CH]N + hydrogen atom ([H])	387
N-H	CCC(O)CC[NH] + hydrogen atom ([H])	420